## Calculated geometry (gas phase, Å, at the energy minimum)

27
C9H16O2
H -0.673 2.122 -0.626
C -1.252 -1.275 -2.632
H 0.610 1.478 -1.634
H 2.114 0.169 2.467
C -0.505 -0.035 -0.583
C 2.264 0.702 0.435
C 0.112 1.363 -0.669
H 3.458 -0.666 1.511
H -2.161 0.442 0.720
H -0.150 -2.362 1.671
C -1.300 -0.235 0.711
C 1.136 1.686 0.407
C -1.792 -1.659 0.900
H -1.912 -1.388 -3.480
H 2.306 3.211 0.725
H 2.795 0.565 -0.501
H -2.411 -1.962 0.058
H 0.660 1.705 1.393
H -2.176 0.466 -1.932
O -0.728 -2.600 0.943
C -1.384 -0.262 -1.778
H -2.400 -1.725 1.807
O 1.622 2.991 0.090
H -0.683 0.034 1.572
H -0.478 -2.020 -2.496
C 2.634 0.032 1.526
H 0.294 -0.779 -0.605
SMILES: C=C[C@H](CCO)C[C@H](O)C=C

27
C9H16O2
H -1.096 1.306 -1.537
O -0.055 2.075 2.717
C -1.264 -2.174 -1.650
H 0.540 -0.840 -0.071
C 0.858 0.796 -2.077
C -0.396 -0.282 -0.182
H -0.330 -2.718 -1.510
C -1.525 -1.281 -0.452
H 1.616 -0.096 2.666
H 1.733 0.187 -1.891
H 3.762 0.347 1.565
H -1.162 -1.579 -2.561
H 2.957 1.646 0.524
H -1.587 1.067 1.012
H -3.100 -2.728 -1.973
H 0.907 1.504 -2.892
C 1.700 0.658 1.890
O -2.265 -3.170 -1.807
C 2.870 0.895 1.299
C 0.440 1.397 1.561
C -0.236 0.675 -1.326
H -2.461 -0.732 -0.603
H 0.655 2.622 3.061
H -0.865 -0.248 1.925
H -1.666 -1.913 0.426
H 0.651 2.118 0.766
C -0.679 0.469 1.121
SMILES: C=C[C@H](CCO)C[C@@H](O)C=C

25
C8H15NO
H 3.218 -2.399 0.284
O 1.129 -1.564 1.025
C 0.787 -1.283 -0.311
H -1.795 1.478 1.761
C 0.485 0.201 -0.545
H -0.322 2.873 -0.218
C 1.912 -1.713 -1.205
N -1.210 -0.548 2.077
H 1.311 0.778 -0.118
H -0.106 -1.859 -0.601
C -1.048 2.135 -0.549
C 3.053 -2.243 -0.771
H 3.831 -2.528 -1.464
C -2.018 2.502 -1.384
C -0.853 0.743 -0.018
H -2.752 1.790 -1.738
H -1.294 -0.489 3.083
H -2.085 -0.925 1.736
H 0.496 0.380 -1.623
H 1.750 -1.561 -2.266
H 0.329 -1.376 1.550
C -0.987 0.787 1.508
H -1.664 0.118 -0.411
H -2.101 3.519 -1.738
H -0.066 1.184 1.938
SMILES: C=C[C@H](CN)C[C@H](O)C=C

28
C9H17NO
N 1.005 0.510 0.982
H -2.688 -1.758 -1.672
C 1.048 1.942 -2.300
H -3.413 -3.626 -0.292
H -1.697 0.143 0.534
H -0.580 -0.030 2.261
C -1.061 0.092 -0.349
C 2.235 1.288 1.082
C 0.194 0.960 -0.166
H 1.571 0.030 -1.623
O -0.025 -2.001 0.357
H 1.612 1.869 -3.219
C 0.269 0.646 2.235
H -0.226 -1.427 -1.613
H -0.136 1.998 0.008
C -0.778 -1.379 -0.664
C 1.014 0.940 -1.425
H -1.629 0.522 -1.177
H -1.847 -3.503 0.699
C -2.467 -3.138 -0.107
H 0.640 -1.351 0.638
H 2.841 1.163 0.189
H 0.930 0.386 3.059
C -2.067 -2.116 -0.858
H -0.085 1.676 2.388
H 0.507 2.862 -2.119
H 2.805 0.941 1.941
H 2.027 2.361 1.209
SMILES: C=C[C@H](O)C[C@H](C=C)N(C)C

24
C8H11F3O2
C -0.035 2.643 0.742
C -1.003 -1.668 0.206
H 0.688 3.144 0.108
C -0.747 -2.310 1.343
C 1.024 -1.909 -2.519
C -0.924 3.343 1.444
H -1.098 0.799 -0.989
F 1.501 -2.981 -1.873
F 2.023 -1.014 -2.546
H -1.534 -2.784 1.911
H -0.722 0.760 1.447
H 1.509 1.181 2.080
H -0.960 4.422 1.396
H 0.261 -2.371 1.732
O -0.087 -1.423 -1.968
O 1.341 0.735 1.247
H -1.646 2.849 2.082
H -2.013 -1.606 -0.184
C -0.111 0.543 -0.600
C 0.055 1.150 0.782
H 1.035 -1.234 -0.217
H 0.638 0.966 -1.270
C 0.048 -0.970 -0.590
F 0.756 -2.264 -3.764
SMILES: C=C[C@H](O)C[C@@H](C=C)OC(F)(F)F

22
C7H11NO3
H -0.493 2.864 0.316
H -1.997 1.472 -1.810
C -0.132 -0.206 -0.495
H 3.664 -2.441 -1.062
C 1.142 -0.479 0.289
C 3.153 -1.577 -0.663
C -3.383 1.160 -0.258
C -2.153 1.225 -0.765
H 1.769 0.405 0.346
H 0.160 -0.003 -1.527
N 0.769 -0.774 1.727
H -0.762 -1.094 -0.485
H 3.699 -0.644 -0.627
H -4.256 1.337 -0.868
O -0.031 2.098 -0.031
C -0.915 0.981 0.039
O -0.061 -1.652 1.917
H 1.352 -2.595 -0.269
H -1.201 0.791 1.079
H -3.544 0.917 0.784
O 1.323 -0.128 2.599
C 1.896 -1.659 -0.237
SMILES: C=C[C@H](O)C[C@H](C=C)[N+](=O)[O-]